## Heats of reaction (computed, isolated molecules, 298.15 K, ±0.6 kcal/mol)

reaction: type; ΔH (kcal/mol); Gibbs energy of reaction (kcal/mol); log10 K
- CC(=O)NCC(C)(C)C + methane (C) ⇌ isobutane (CC(C)C) + CCNC(C)=O: exchange of groups with methane; 5.7; 3.6; -2.6
- CC(=O)NCC(C)(C)C + chlorine (ClCl) ⇌ CC(=O)NCC(C)(C)CCl + hydrogen chloride (Cl): chlorination of a saturated carbon; -29.8; -28.9; 21.2
- CC(=O)NCC(C)(C)C + water (O) ⇌ acetic acid (CC(=O)O) + CC(C)(C)CN: hydrolysis of the C(=O)-N bond; 6.6; 5.5; -4.0
- CC(=O)NCC(C)(C)C + chlorine (ClCl) ⇌ CC(=O)NC(Cl)C(C)(C)C + hydrogen chloride (Cl): chlorination of a saturated carbon; -30.9; -30.2; 22.1
- CC(=O)NCC(C)(C)C + methane (C) ⇌ ethane (CC) + CC(C)(C)CNC=O: exchange of groups with methane; 8.7; 8.5; -6.3
- CCCC(=O)C(C)=O + methylamine (CN) ⇌ CCCC(=O)C(C)=NC + water (O): imine formation with methylamine; -4.2; -3.1; 2.3
- CCCC(=O)C(C)=O + methanol (CO) ⇌ CCCC(O)(OC)C(C)=O: addition of methanol to the carbonyl group; -11.9; 1.6; -1.2
- CCCC(=O)C(C)=O + chlorine (ClCl) ⇌ CC(=O)C(=O)CC(C)Cl + hydrogen chloride (Cl): chlorination of a saturated carbon; -30.7; -29.5; 21.6
- CCCC(=O)C(C)=O + hydroxylamine (NO) ⇌ CCCC(=O)C(C)=NO + water (O): oxime formation; -14.7; -13.0; 9.5
- CCCC(=O)C(C)=O + hydrogen cyanide (C#N) ⇌ CCCC(=O)C(C)(O)C#N: addition of hydrogen cyanide to the carbonyl group; -13.5; -1.2; 0.8
- CCCC(=O)C(C)=O + methylamine (CN) ⇌ CCCC(=NC)C(C)=O + water (O): imine formation with methylamine; -3.8; -2.5; 1.8
- CCCC(=O)C(C)=O + methanol (CO) ⇌ CCCC(=O)C(C)(O)OC: addition of methanol to the carbonyl group; -11.9; 2.2; -1.6
- CCCC(=O)C(C)=O + hydrogen ([H][H]) ⇌ CCCC(=O)C(C)O: hydrogenation of the C=O bond; -18.9; -9.1; 6.6